**Vibrations (computed, gas phase, harmonic)**

**CN(C)COC(=O)CN, C5H12N2O2**

Frequencies (harmonic, cm-1): 31, 58, 70, 113, 174, 207, 222, 236, 249, 296, 382, 430, 449, 557, 578, 708, 857, 888, 918, 923, 973, 1042, 1078, 1116, 1125, 1158, 1191, 1191, 1237, 1237, 1360, 1364, 1386, 1396, 1426, 1446, 1471, 1472, 1490, 1503, 1510, 1514, 1531, 1682, 1787, 2993, 2996, 3062, 3082, 3086, 3086, 3106, 3126, 3128, 3146, 3512, 3587
Zero-point energy: 478 kJ/mol
Entropy at 298.15 K (vibrations below 60 cm^-1 counted as 60): 431.5 J/(mol K)
Rotational constants (GHz): 3.872, 0.725, 0.703

**CN(C)COC(=O)COO, C5H11NO4**

Frequencies (harmonic, cm-1): 28, 62, 79, 106, 169, 192, 232, 234, 250, 312, 347, 406, 450, 482, 516, 559, 592, 755, 845, 860, 878, 966, 1038, 1043, 1078, 1114, 1120, 1126, 1191, 1236, 1256, 1283, 1365, 1366, 1392, 1421, 1438, 1447, 1452, 1473, 1490, 1503, 1510, 1515, 1532, 1779, 2996, 2998, 3051, 3087, 3088, 3089, 3117, 3129, 3131, 3154, 3691
Zero-point energy: 455 kJ/mol
Entropy at 298.15 K (vibrations below 60 cm^-1 counted as 60): 441.0 J/(mol K)
Rotational constants (GHz): 3.512, 0.546, 0.539

**CN(C)COC(=O)CS, C5H11NO2S**

Frequencies (harmonic, cm-1): 4, 40, 67, 132, 162, 220, 232, 242, 257, 272, 368, 415, 451, 553, 594, 718, 760, 848, 855, 905, 969, 1025, 1042, 1078, 1118, 1126, 1170, 1194, 1237, 1253, 1332, 1364, 1364, 1420, 1447, 1470, 1475, 1490, 1503, 1509, 1514, 1531, 1780, 2706, 2993, 2996, 3084, 3086, 3087, 3093, 3127, 3129, 3150, 3162
Zero-point energy: 431 kJ/mol
Entropy at 298.15 K (vibrations below 60 cm^-1 counted as 60): 435.9 J/(mol K)
Rotational constants (GHz): 2.843, 0.605, 0.567